Computed enthalpies of isomers (gas phase, 298.15 K)

C2H4N2O2 (±0.007 eV)

isomer	relative enthalpy (eV)
N/C=C\[N+](=O)[O-]	0.000
N/C=C/[N+](=O)[O-]	0.180

C14H16O3 (±0.012 eV)

isomer	relative enthalpy (eV)
C=C[C@@H](OC/C=C/c1ccc(C)cc1)C(=O)O	0.000
C=C[C@@H](OC/C=C\c1ccc(C)cc1)C(=O)O	0.084

C11H15NO2 (±0.01 eV)

isomer	relative enthalpy (eV)
COc1ccc([C@@H]2N[C@H]2CCO)cc1	0.000
COc1ccc([C@@H]2N[C@@H]2CCO)cc1	0.101

C11H13Cl (±0.01 eV)

isomer	relative enthalpy (eV)
CC[C@@H]1C[C@H]1c1ccc(Cl)cc1	0.000
CC[C@@H]1C[C@@H]1c1ccc(Cl)cc1	0.046

C7H11ClO (±0.008 eV)

isomer	relative enthalpy (eV)
C=C[C@@]1(OC)CC[C@H]1Cl	0.000
C=C[C@@]1(OC)CC[C@@H]1Cl	0.103

C13H15N7O (±0.04 eV)

isomer	relative enthalpy (eV)
C[C@@H](COCc1cncc2ccncc12)n1nnc(N)n1	0.000
O=C(N[C@@H]1CNCC[C@@H]2N[C@@H]21)c1ncnc2ccnnc12	0.758
Cc1cnnc2c1N(CCc1cc(/C=N/O)cnn1)CN2	2.250

C4H7BrO (±0.007 eV)

isomer	relative enthalpy (eV)
C/C(Br)=C/CO	0.000
C/C(Br)=C\CO	0.060

C15H31N2O2P (±0.013 eV)

isomer	relative enthalpy (eV)
C[C@@H]1[C@@H](CO)C[C@H]1OCCN1[C@@H](CN)CC[C@H]1P(C)C	0.000
C[C@@H]1[C@@H](CO)C[C@@H]1OCCN1[C@@H](CN)CC[C@@H]1P(C)C	0.223
C[C@@H]1[C@@H](CO)C[C@H]1OCCN1[C@H](CN)CC[C@H]1P(C)C	0.229
C[C@@H]1[C@H](CO)C[C@@H]1OCCN1[C@@H](CN)CC[C@@H]1P(C)C	0.258